Geometry and vibrations, calculated (gas phase, Å, at the energy minimum):

CC(=O)c1cccc(CC[N+](=O)[O-])c1, C10H11NO3:

Vibrational wavenumbers, cm⁻¹: 22, 34, 48, 73, 118, 149, 172, 179, 233, 335, 340, 387, 419, 468, 476, 511, 561, 595, 620, 643, 698, 709, 713, 807, 852, 882, 934, 944, 975, 977, 1004, 1009, 1019, 1048, 1067, 1100, 1125, 1191, 1204, 1220, 1253, 1302, 1323, 1346, 1369, 1376, 1395, 1414, 1478, 1478, 1483, 1487, 1488, 1522, 1614, 1635, 1654, 1746, 3047, 3066, 3094, 3119, 3123, 3167, 3171, 3184, 3184, 3198, 3211
Zero-point energy: 124.1 kcal/mol
Entropy at 298.15 K (vibrations below 60 cm^-1 counted as 60): 479.0 J/(mol K)
Rotational constants (GHz): 1.391, 0.370, 0.341

25
CC(=O)c1cccc(CC[N+](=O)[O-])c1 C10H11NO3
O 0.283 -2.966 2.690
C 0.169 1.020 -1.098
H -2.187 -1.680 1.175
N -0.585 -2.816 1.842
C 1.354 -0.346 1.019
O -1.679 2.091 -2.096
H 0.658 1.178 -3.905
H 2.106 0.906 -2.034
H -0.203 -0.485 3.176
H -0.371 2.609 -4.143
C 2.103 -0.022 -0.105
C -1.561 -1.702 2.061
H 1.812 -0.882 1.839
C -0.575 0.689 0.034
H 1.130 2.717 -3.197
H -1.581 0.370 2.488
H -1.616 0.985 0.064
C 0.275 2.088 -3.445
C -0.514 1.762 -2.203
C 1.514 0.658 -1.165
O -0.717 -3.499 0.840
H -2.141 -1.991 2.934
C -0.825 -0.390 2.289
H 3.146 -0.300 -0.155
C 0.005 0.006 1.097

CC(C)(C)CCc1cccc(C(=O)O)c1, C13H18O2:

Vibrational wavenumbers, cm⁻¹: 14, 26, 47, 79, 100, 157, 176, 197, 233, 242, 276, 278, 325, 338, 343, 387, 411, 416, 428, 459, 510, 528, 591, 620, 641, 706, 741, 758, 770, 786, 830, 910, 925, 947, 950, 951, 958, 960, 974, 1002, 1018, 1034, 1071, 1080, 1113, 1120, 1163, 1185, 1194, 1232, 1254, 1277, 1290, 1316, 1329, 1345, 1351, 1387, 1392, 1402, 1403, 1430, 1480, 1482, 1487, 1493, 1493, 1506, 1514, 1515, 1522, 1525, 1635, 1658, 1796, 3008, 3022, 3024, 3029, 3049, 3050, 3096, 3097, 3098, 3101, 3104, 3108, 3110, 3170, 3190, 3198, 3224, 3780
Zero-point energy: 178.6 kcal/mol
Entropy at 298.15 K (vibrations below 60 cm^-1 counted as 60): 516.7 J/(mol K)
Rotational constants (GHz): 1.203, 0.254, 0.225

33
CC(C)(C)CCc1cccc(C(=O)O)c1 C13H18O2
H 0.919 1.928 -1.044
H -2.509 -2.275 -0.761
H 2.931 5.625 0.359
H 0.467 -4.509 -0.849
C -0.538 2.558 2.472
H -0.988 -1.596 -2.650
C -0.340 -2.497 -0.774
C 0.668 -3.563 -0.346
H -0.951 2.737 3.454
H 1.042 -0.926 -0.275
H -0.859 0.240 -1.392
C 0.413 3.426 1.952
C 1.944 4.077 0.067
C -0.243 -2.303 -2.286
C 0.500 2.085 -0.059
O 2.435 3.916 -1.022
H -1.852 -3.073 0.673
H 0.745 -1.933 -2.568
H 0.618 -3.734 0.731
H -1.949 -3.940 -0.860
C -1.745 -2.969 -0.408
C 0.010 -1.199 -0.034
H 1.685 -3.257 -0.593
C 0.932 3.184 0.681
H -0.407 -3.250 -2.801
C -0.965 1.463 1.729
H -1.712 0.795 2.139
O 2.277 5.119 0.857
C -0.453 1.212 0.455
C -0.889 0.005 -0.328
H 0.748 4.282 2.517
H -0.013 -1.394 1.043
H -1.923 -0.232 -0.077

CC(C)(C)CCc1cccc(C(C)(C)C)c1, C16H26:

Vibrational wavenumbers, cm⁻¹: 13, 24, 37, 76, 100, 123, 177, 198, 232, 233, 240, 272, 276, 278, 305, 320, 330, 334, 340, 342, 374, 387, 412, 416, 457, 475, 482, 535, 585, 639, 706, 721, 766, 770, 808, 836, 908, 919, 922, 944, 946, 949, 955, 956, 959, 962, 974, 992, 1017, 1033, 1047, 1054, 1074, 1080, 1114, 1137, 1162, 1197, 1231, 1235, 1246, 1246, 1278, 1289, 1307, 1324, 1328, 1345, 1350, 1388, 1399, 1400, 1401, 1402, 1428, 1429, 1465, 1479, 1487, 1487, 1490, 1493, 1493, 1496, 1505, 1509, 1513, 1514, 1514, 1524, 1525, 1530, 1633, 1654, 3007, 3021, 3023, 3027, 3028, 3028, 3032, 3044, 3048, 3091, 3096, 3097, 3100, 3102, 3102, 3103, 3108, 3109, 3110, 3110, 3114, 3116, 3157, 3167, 3188, 3213
Zero-point energy: 239.6 kcal/mol
Entropy at 298.15 K (vibrations below 60 cm^-1 counted as 60): 557.1 J/(mol K)
Rotational constants (GHz): 0.990, 0.230, 0.207

42
CC(C)(C)CCc1cccc(C(C)(C)C)c1 C16H26
C -0.246 0.726 0.842
C 0.981 2.753 1.282
H -0.629 0.315 -1.211
H -0.338 -2.517 3.973
H -1.355 -0.351 2.306
C 0.616 -4.065 1.892
H -0.910 2.691 -4.124
C -0.923 2.496 -3.050
C 1.233 3.705 -2.859
C 0.342 1.613 1.745
H -1.471 1.569 -2.883
H 0.252 -5.039 2.221
H -1.952 -2.244 3.309
C -0.917 -0.532 1.323
C -0.169 1.009 -0.518
H 2.272 3.685 -2.527
C -1.088 -2.909 3.285
H 0.743 4.568 -2.410
H 1.430 3.443 1.984
H 0.290 1.409 2.807
H 0.512 -1.845 0.409
C -1.608 -3.526 0.923
C 1.045 3.022 -0.083
H 1.230 3.843 -3.940
C 0.067 -1.701 1.399
H 1.544 3.921 -0.413
H 0.888 -1.422 2.067
C 0.509 2.406 -2.513
H -2.474 -2.865 0.931
H -1.468 3.303 -2.560
H 0.731 0.300 -3.037
H -1.736 -0.781 0.646
H -1.949 -4.521 1.213
H 1.048 -4.183 0.897
H -1.411 -3.883 3.658
H 1.412 -3.753 2.570
C 1.238 1.249 -3.206
C -0.516 -3.040 1.875
H -1.233 -3.585 -0.101
C 0.471 2.152 -1.009
H 1.279 1.424 -4.282
H 2.259 1.159 -2.833

CC(C)(C)CCc1cccc(CO)c1, C13H20O:

Vibrational wavenumbers, cm⁻¹: 18, 26, 33, 73, 100, 154, 188, 229, 235, 246, 274, 279, 302, 324, 338, 341, 407, 412, 427, 457, 462, 541, 583, 645, 716, 750, 770, 788, 811, 901, 923, 926, 946, 950, 956, 959, 973, 991, 998, 1017, 1033, 1065, 1080, 1081, 1112, 1161, 1183, 1189, 1210, 1232, 1275, 1278, 1290, 1316, 1323, 1344, 1348, 1373, 1389, 1401, 1402, 1422, 1429, 1479, 1480, 1487, 1493, 1493, 1505, 1513, 1514, 1514, 1525, 1527, 1638, 1657, 3008, 3021, 3022, 3024, 3029, 3045, 3050, 3089, 3093, 3097, 3097, 3101, 3103, 3108, 3110, 3149, 3168, 3185, 3200, 3833
Zero-point energy: 189.8 kcal/mol
Entropy at 298.15 K (vibrations below 60 cm^-1 counted as 60): 513.3 J/(mol K)
Rotational constants (GHz): 1.474, 0.274, 0.250

34
CC(C)(C)CCc1cccc(CO)c1 C13H20O
H -3.253 -0.327 -0.756
H -2.340 -0.689 -2.225
H -0.732 2.674 -2.542
C 0.138 -0.167 -0.956
H -1.258 0.575 0.492
C 1.609 -2.575 3.210
H 0.001 -1.876 1.143
C 3.137 -0.962 2.030
H -2.179 3.264 -0.511
H -0.412 -1.084 -1.174
C 1.202 -0.461 0.066
H -2.231 2.208 -3.350
H 0.665 -3.089 3.012
H 1.500 -2.036 4.151
C -2.869 0.097 -1.686
C -0.825 0.912 -0.454
C 2.436 0.182 0.026
H 2.848 -3.938 2.602
H 3.883 -1.166 2.786
H -0.883 1.077 -3.284
O 2.658 -3.505 3.437
H 0.611 0.156 -1.884
H 2.648 0.877 -0.776
C -2.792 2.387 -0.723
C -1.417 1.843 -2.721
H -3.722 0.399 -2.295
H -3.205 2.028 0.221
C 3.400 -0.070 1.000
C -1.967 1.297 -1.405
H 4.356 0.432 0.952
H -3.622 2.699 -1.358
H -0.245 1.811 -0.223
C 0.955 -1.360 1.106
C 1.905 -1.614 2.090

CC(C)(C)CCc1cccc(S(C)(=O)=O)c1, C13H20O2S:

Vibrational wavenumbers, cm⁻¹: 13, 24, 27, 72, 99, 110, 152, 187, 216, 233, 239, 263, 275, 278, 295, 314, 333, 339, 348, 411, 413, 438, 442, 464, 499, 538, 577, 614, 698, 709, 767, 771, 775, 820, 894, 919, 941, 947, 950, 958, 960, 972, 975, 979, 1003, 1015, 1033, 1071, 1079, 1108, 1117, 1163, 1183, 1186, 1233, 1247, 1276, 1289, 1315, 1326, 1340, 1350, 1351, 1378, 1390, 1402, 1403, 1430, 1459, 1462, 1464, 1480, 1488, 1493, 1493, 1506, 1513, 1515, 1516, 1525, 1626, 1647, 3010, 3023, 3024, 3029, 3050, 3052, 3060, 3097, 3097, 3099, 3102, 3104, 3108, 3109, 3166, 3172, 3176, 3186, 3198, 3214
Zero-point energy: 193.3 kcal/mol
Entropy at 298.15 K (vibrations below 60 cm^-1 counted as 60): 552.1 J/(mol K)
Rotational constants (GHz): 0.956, 0.203, 0.184

36
CC(C)(C)CCc1cccc(S(C)(=O)=O)c1 C13H20O2S
S -2.268 -2.831 -2.365
C -3.240 0.681 -0.680
H 1.582 1.892 2.907
C 0.149 0.349 1.022
O -3.171 -2.623 -3.458
C -1.111 -1.108 -0.597
H 2.876 3.168 -0.383
C -1.063 0.041 0.188
H 0.718 2.047 -0.159
C 2.477 1.506 0.955
H 2.642 -0.288 2.184
H -2.115 1.823 0.742
C 1.187 1.130 0.213
H -0.154 0.924 1.897
H -2.387 -4.113 -0.390
C 3.213 0.255 1.431
O -0.921 -3.260 -2.600
H 3.615 1.646 -0.887
C -2.141 0.927 0.136
C 2.172 2.408 2.149
H -4.009 -3.647 -1.001
C -3.017 -3.998 -1.268
H 3.099 2.736 2.622
H 1.451 0.541 -0.671
C 3.371 2.265 -0.023
C -2.216 -1.352 -1.404
H -4.120 -0.674 -2.117
H -4.059 1.386 -0.710
H 4.171 0.528 1.877
H 0.583 -0.585 1.382
H 4.305 2.560 0.457
H -3.077 -4.933 -1.822
C -3.287 -0.467 -1.461
H 3.410 -0.421 0.598
H 1.623 3.297 1.835
H -0.286 -1.810 -0.600

CC(C)(C)c1cccc(CCBr)c1, C12H17Br:

Vibrational wavenumbers, cm⁻¹: 25, 37, 71, 80, 126, 175, 202, 233, 265, 275, 307, 324, 333, 340, 379, 387, 466, 472, 533, 561, 603, 686, 712, 731, 762, 809, 835, 912, 920, 928, 947, 956, 962, 984, 994, 1017, 1048, 1054, 1062, 1110, 1128, 1148, 1197, 1226, 1240, 1246, 1246, 1295, 1314, 1330, 1347, 1352, 1400, 1401, 1430, 1465, 1485, 1488, 1490, 1496, 1500, 1510, 1513, 1524, 1530, 1633, 1653, 3028, 3029, 3033, 3057, 3098, 3104, 3104, 3106, 3110, 3111, 3114, 3116, 3160, 3167, 3171, 3193, 3215
Zero-point energy: 163.2 kcal/mol
Entropy at 298.15 K (vibrations below 60 cm^-1 counted as 60): 496.2 J/(mol K)
Rotational constants (GHz): 1.235, 0.208, 0.189

30
CC(C)(C)c1cccc(CCBr)c1 C12H17Br
H -2.506 2.646 -0.793
C -0.264 -2.572 -0.005
H 3.792 -1.435 0.678
H 2.868 0.190 -1.742
C 0.553 0.032 -0.413
H 3.220 -1.533 -1.751
H -2.988 -0.007 1.739
H -0.899 2.174 -1.344
Br 5.579 -0.160 -0.473
H -2.294 1.175 -1.753
C 1.019 -2.322 -0.469
H 0.890 1.048 -0.584
H -0.592 -3.590 0.152
C -1.048 1.888 1.394
C 3.746 -0.537 0.070
H -3.550 -0.078 0.063
H -0.913 1.338 2.325
H -0.076 2.270 1.083
H -1.699 2.741 1.589
C -3.048 0.547 0.802
C -1.849 1.794 -0.973
H -2.131 -1.745 0.613
C -1.138 -1.519 0.255
H 3.437 0.303 0.685
C 2.843 -0.716 -1.136
C -1.669 0.989 0.319
C -0.746 -0.196 0.054
C 1.438 -1.008 -0.680
H 1.694 -3.142 -0.677
H -3.669 1.426 0.973